Conformers, computed (isolated molecules, atoms numbered as in the SMILES, hydrogens last, machine-learned potential, ±0.1 kcal/mol)

**O=S(=O)(c1nnno1)[C@@H]1CCN[C@H]2NCC[C@H]2C1**

conformer	shape	relative energy (kcal/mol)
1	O1-S2-C4-N5 136°; O1-S2-C9-C10 81°	0.00
2	O1-S2-C4-N5 93°; O1-S2-C9-C10 -178°	0.43
3	O1-S2-C4-N5 -173°; O1-S2-C9-C10 -50°	1.20
4	O1-S2-C4-N5 138°; O1-S2-C9-C10 78°	1.74
5	O1-S2-C4-N5 98°; O1-S2-C9-C10 -178°	2.10

**c1ccc(Cc2cc(C3CC3)on2)cc1**

conformer	shape	relative energy (kcal/mol)
1	C3-C4-C5-C6 120°; C4-C5-C6-C7 -62°; C7-C8-C9-C10 146°	0.00
2	C3-C4-C5-C6 -105°; C4-C5-C6-C7 62°; C7-C8-C9-C10 147°	0.11
3	C3-C4-C5-C6 -68°; C4-C5-C6-C7 -58°; C7-C8-C9-C10 -7°	0.91
4	C3-C4-C5-C6 118°; C4-C5-C6-C7 -58°; C7-C8-C9-C10 -35°	0.96

**C/N=C(/CBr)c1cccs1**

conformer	shape	relative energy (kcal/mol)
1	N2-C3-C4-Br5 -113°; N2-C3-C6-C7 41°	0.00
2	N2-C3-C4-Br5 101°; N2-C3-C6-C7 44°	0.49

**C#CC[C@@H](CN)CC1CC1**

conformer	shape	relative energy (kcal/mol)
1	C2-C3-C4-C5 -60°; C3-C4-C5-N6 -57°; C4-C5-N6-H17 67°; C3-C4-C7-C8 60°; C4-C7-C8-C9 -91°	0.00
2	C2-C3-C4-C5 -56°; C3-C4-C5-N6 -51°; C4-C5-N6-H17 -165°; C3-C4-C7-C8 176°; C4-C7-C8-C9 -79°	0.40
3	C2-C3-C4-C5 64°; C3-C4-C5-N6 63°; C4-C5-N6-H17 85°; C3-C4-C7-C8 176°; C4-C7-C8-C9 97°	0.60
4	C2-C3-C4-C5 65°; C3-C4-C5-N6 -169°; C4-C5-N6-H17 -171°; C3-C4-C7-C8 71°; C4-C7-C8-C9 151°	0.73
5	C2-C3-C4-C5 175°; C3-C4-C5-N6 -178°; C4-C5-N6-H17 -72°; C3-C4-C7-C8 -64°; C4-C7-C8-C9 159°	0.79

**CCC[C@@]12CN(CCO)[C@@H]1CCN[C@@H]2NC(=O)c1cccc(Br)c1**

conformer	shape	relative energy (kcal/mol)
1	C1-C2-C3-C4 179°; C2-C3-C4-C5 -165°; C5-N6-C7-C8 -78°; N6-C7-C8-O9 -59°; C7-C8-O9-H38 29°; hydrogen bond O9-H···N6 2.28 Å; hydrogen bond N15-H···N6 2.24 Å	0.00
2	C1-C2-C3-C4 -89°; C2-C3-C4-C5 -168°; C5-N6-C7-C8 -175°; N6-C7-C8-O9 -75°; C7-C8-O9-H38 -178°; hydrogen bond N15-H···N6 2.07 Å	4.05
3	C1-C2-C3-C4 175°; C2-C3-C4-C5 -57°; C5-N6-C7-C8 -179°; N6-C7-C8-O9 178°; C7-C8-O9-H38 -180°	9.19
4	C1-C2-C3-C4 78°; C2-C3-C4-C5 -58°; C5-N6-C7-C8 -78°; N6-C7-C8-O9 -55°; C7-C8-O9-H38 39°; hydrogen bond O9-H···N6 2.21 Å	9.42
5	C1-C2-C3-C4 174°; C2-C3-C4-C5 -57°; C5-N6-C7-C8 -180°; N6-C7-C8-O9 177°; C7-C8-O9-H38 67°	9.44

**CCC[C@@]12CN(CCO)[C@@H]1CCN[C@H]2NC(=O)c1cccc(Br)c1**

conformer	shape	relative energy (kcal/mol)
1	C1-C2-C3-C4 -176°; C2-C3-C4-C5 78°; C5-N6-C7-C8 176°; N6-C7-C8-O9 -55°; C7-C8-O9-H38 34°; hydrogen bond O9-H···N6 2.19 Å	0.00
2	C1-C2-C3-C4 76°; C2-C3-C4-C5 -173°; C5-N6-C7-C8 -180°; N6-C7-C8-O9 -74°; C7-C8-O9-H38 -65°	2.51
3	C1-C2-C3-C4 165°; C2-C3-C4-C5 -162°; C5-N6-C7-C8 169°; N6-C7-C8-O9 -54°; C7-C8-O9-H38 35°; hydrogen bond O9-H···N6 2.18 Å	3.69
4	C1-C2-C3-C4 175°; C2-C3-C4-C5 -55°; C5-N6-C7-C8 -179°; N6-C7-C8-O9 175°; C7-C8-O9-H38 177°; C3 on C4 axial; C5 on C4 axial; N6 on C10 axial; N15 on C14 equatorial; hydrogen bond N13-H···O17 2.23 Å	4.32
5	C1-C2-C3-C4 -60°; C2-C3-C4-C5 87°; C5-N6-C7-C8 77°; N6-C7-C8-O9 -177°; C7-C8-O9-H38 -180°	5.28